Electron affinities of radicals (calculated, gas phase, 298.15 K, ±0.02 eV)

radical	anion	electron affinity (eV)
[NH]Cc1nn[nH]n1	[NH-]Cc1nn[nH]n1	1.121
[CH2]C(=O)NC1CCCCC1c1ccccc1	[CH2-]C(=O)NC1CCCCC1c1ccccc1	1.633
C#CCNC(=O)[C](S)CC	C#CCNC(=O)[C-](S)CC	1.865
[CH2]C(=O)OC1CCCC(F)O1	[CH2-]C(=O)OC1CCCC(F)O1	1.958
CC(=O)C(=O)[CH]C(C)(C)C	CC(=O)C(=O)[CH-]C(C)(C)C	2.310
[CH2]C(=O)C(=O)CC(C)(C)C	[CH2-]C(=O)C(=O)CC(C)(C)C	2.363
[CH2]C(=O)NC(S)NC(=O)c1ccccc1	[CH2-]C(=O)NC(S)NC(=O)c1ccccc1	2.369
C#CCNC(=O)C([S])CC	C#CCNC(=O)C([S-])CC	2.745
CC(=O)[N]C1CCCCC1c1ccccc1	CC(=O)[N-]C1CCCCC1c1ccccc1	2.767
CC(=O)NC([S])NC(=O)c1ccccc1	CC(=O)NC([S-])NC(=O)c1ccccc1	2.980
[O]c1ccc2ccc(C(=O)O)cc2n1	O=C(O)c1ccc2ccc([O-])nc2c1	3.246
C#CC[N]C(=O)C(S)CC	C#CC[N-]C(=O)C(S)CC	3.289
[C]#CCNC(=O)C(S)CC	[C-]#CCNC(=O)C(S)CC	3.480
CC(=O)[N]C(S)NC(=O)c1ccccc1	CC(=O)[N-]C(S)NC(=O)c1ccccc1	3.583
CC(=O)NC(S)[N]C(=O)c1ccccc1	CC(=O)NC(S)[N-]C(=O)c1ccccc1	3.607
[O]C(=O)c1ccc2ccc(O)nc2c1	O=C([O-])c1ccc2ccc(O)nc2c1	3.752
NCC1=N[N]N=N1	NCc1nn[n-]n1	4.042